**Computed conformers (isolated molecules, atoms numbered as in the SMILES, hydrogens last, machine-learned potential, ±0.004 eV)**

Cc1cc(S)c(S(=O)(=O)NC2([Si](C)(C)C)CC2)cn1:

conformer	shape	relative energy (eV)
1	C3-C4-S5-H24 -157°; C4-C6-S7-O8 -45°; C6-S7-N10-C11 61°; S7-N10-C11-Si12 71°; N10-C11-Si12-C13 -92°	0.000
2	C3-C4-S5-H24 165°; C4-C6-S7-O8 44°; C6-S7-N10-C11 -78°; S7-N10-C11-Si12 -66°; N10-C11-Si12-C13 -28°	0.011
3	C3-C4-S5-H24 -157°; C4-C6-S7-O8 -173°; C6-S7-N10-C11 69°; S7-N10-C11-Si12 -99°; N10-C11-Si12-C13 -162°	0.016
4	C3-C4-S5-H24 -163°; C4-C6-S7-O8 -170°; C6-S7-N10-C11 -157°; S7-N10-C11-Si12 -62°; N10-C11-Si12-C13 76°	0.110

Cc1cc(S)c(S(N)(=O)=O)c(CO)c1:

conformer	shape	relative energy (eV)
1	C3-C4-S5-H19 143°; C4-C6-S7-N8 -62°; C6-S7-N8-H20 59°; C6-C11-C12-O13 68°; C11-C12-O13-H24 -84°; hydrogen bond O13-H···O10 2.01 Å	0.000
2	C3-C4-S5-H19 138°; C4-C6-S7-N8 -66°; C6-S7-N8-H20 84°; C6-C11-C12-O13 70°; C11-C12-O13-H24 -84°; hydrogen bond O13-H···O10 2.01 Å	0.072
3	C3-C4-S5-H19 -145°; C4-C6-S7-N8 59°; C6-S7-N8-H20 -59°; C6-C11-C12-O13 -171°; C11-C12-O13-H24 79°	0.086
4	C3-C4-S5-H19 27°; C4-C6-S7-N8 -40°; C6-S7-N8-H20 -110°; C6-C11-C12-O13 -84°; C11-C12-O13-H24 78°; hydrogen bond O13-H···O10 1.97 Å	0.157

Cc1cc(S)nn1CN:

conformer	shape	relative energy (eV)
1	C3-C4-S5-H14 -178°; N6-N7-C8-N9 -74°; N7-C8-N9-H17 59°	0.000
2	C3-C4-S5-H14 14°; N6-N7-C8-N9 -72°; N7-C8-N9-H17 -59°	0.032
3	C3-C4-S5-H14 179°; N6-N7-C8-N9 -95°; N7-C8-N9-H17 68°	0.064
4	C3-C4-S5-H14 -3°; N6-N7-C8-N9 -95°; N7-C8-N9-H17 69°	0.094

Cc1cc(S[C@H](C(=O)O)P(C)C)c(Cl)cc1NN:

conformer	shape	relative energy (eV)
1	C3-C4-S5-C6 103°; C4-S5-C6-C7 -61°; S5-C6-C7-O8 -43°; C6-C7-O9-H24 177°; S5-C6-P10-C11 44°	0.000
2	C3-C4-S5-C6 -108°; C4-S5-C6-C7 -162°; S5-C6-C7-O8 153°; C6-C7-O9-H24 -179°; S5-C6-P10-C11 -177°	0.031
3	C3-C4-S5-C6 89°; C4-S5-C6-C7 56°; S5-C6-C7-O8 -90°; C6-C7-O9-H24 -176°; S5-C6-P10-C11 -77°	0.055
4	C3-C4-S5-C6 -58°; C4-S5-C6-C7 -47°; S5-C6-C7-O8 148°; C6-C7-O9-H24 -179°; S5-C6-P10-C11 -174°	0.080
5	C3-C4-S5-C6 -83°; C4-S5-C6-C7 -81°; S5-C6-C7-O8 -87°; C6-C7-O9-H24 -176°; S5-C6-P10-C11 -82°	0.106

Cc1cc(S/C=C/[C@]2(C(F)F)CCc3nonc3S2)c(C)s1:

conformer	shape	relative energy (eV)
1	C3-C4-S5-C6 -48°; C4-S5-C6-C7 144°; C6-C7-C8-C9 -117°; C7-C8-C9-F10 -171°	0.000
2	C3-C4-S5-C6 -117°; C4-S5-C6-C7 -157°; C6-C7-C8-C9 -122°; C7-C8-C9-F10 -55°	0.006
3	C3-C4-S5-C6 -111°; C4-S5-C6-C7 -180°; C6-C7-C8-C9 -119°; C7-C8-C9-F10 -55°	0.032
4	C3-C4-S5-C6 -112°; C4-S5-C6-C7 -156°; C6-C7-C8-C9 -117°; C7-C8-C9-F10 -173°	0.033
5	C3-C4-S5-C6 -118°; C4-S5-C6-C7 -154°; C6-C7-C8-C9 -143°; C7-C8-C9-F10 175°	0.042

Cc1cc(SCBr)c(N)cc1C#CC#N:

conformer	shape	relative energy (eV)
1	C3-C4-S5-C6 -108°; C4-S5-C6-Br7 70°; C4-C8-N9-H22 159°	0.000
2	C3-C4-S5-C6 90°; C4-S5-C6-Br7 -72°; C4-C8-N9-H22 156°	0.062
3	C3-C4-S5-C6 -108°; C4-S5-C6-Br7 -169°; C4-C8-N9-H22 28°	0.075
4	C3-C4-S5-C6 -84°; C4-S5-C6-Br7 -176°; C4-C8-N9-H22 -156°	0.138